Conformers of COc1ccc(CC[C@H](Cl)S(C)(=O)=O)cc1 (computed, gas phase, atoms numbered as in the SMILES, hydrogens last, ±0.4 kJ/mol)

| conformer | shape | relative energy (kJ/mol) |
| --- | --- | --- |
| 1 | C1-O2-C3-C4 1°; C5-C6-C7-C8 108°; C6-C7-C8-C9 -56°; C7-C8-C9-Cl10 -64°; C8-C9-S11-C12 179° | 0.00 |
| 2 | C1-O2-C3-C4 -180°; C5-C6-C7-C8 -71°; C6-C7-C8-C9 -56°; C7-C8-C9-Cl10 -64°; C8-C9-S11-C12 67° | 3.59 |
| 3 | C1-O2-C3-C4 1°; C5-C6-C7-C8 -87°; C6-C7-C8-C9 -178°; C7-C8-C9-Cl10 -65°; C8-C9-S11-C12 178° | 6.64 |
| 4 | C1-O2-C3-C4 0°; C5-C6-C7-C8 -94°; C6-C7-C8-C9 -179°; C7-C8-C9-Cl10 -67°; C8-C9-S11-C12 65° | 8.49 |